Dissociation curves (computed, gas phase, molecules kept rigid in the shapes that they have in contact, zero with the same shapes far apart, ±0.004 eV)

**NCCO[SiH2][SiH3] and tetrahydrofuran (C1CCOC1), Si···O**

distance (Å): interaction energy (eV)
2.86: -0.247
3.06: -0.322
3.26: -0.340
3.46: -0.328
3.66: -0.301
3.96: -0.250
4.26: -0.200
4.76: -0.132
5.26: -0.086
6.26: -0.039
7.26: -0.020
9.26: -0.007

**C/C=C/OC and dimethyl ether (COC), C···C**

3.15: -0.061
3.35: -0.139
3.55: -0.156
3.75: -0.147
3.95: -0.127
4.25: -0.096
4.55: -0.070
5.05: -0.040
5.55: -0.023
6.55: -0.009
7.55: -0.004
9.55: -0.001

**methane (C) and chloromethane (CCl), C···Cl**

3.59: -0.014
3.79: -0.038
3.99: -0.043
4.19: -0.041
4.39: -0.035
4.69: -0.026
4.99: -0.018
5.49: -0.010
5.99: -0.006
6.99: -0.002
7.99: -0.001
9.99: 0.000

**O=COCCS and dimethyl sulfide (CSC), C···S**

3.16: -0.113
3.36: -0.177
3.56: -0.192
3.76: -0.184
3.96: -0.165
4.26: -0.133
4.56: -0.104
5.06: -0.067
5.56: -0.043
6.56: -0.019
7.56: -0.009
9.56: -0.003

**C#CBr and aniline (Nc1ccccc1), H···N**

1.87: -0.065
2.07: -0.144
2.27: -0.161
2.47: -0.152
2.67: -0.133
2.97: -0.103
3.27: -0.077
3.77: -0.048
4.27: -0.031
5.27: -0.015
6.27: -0.008
8.27: -0.003

**CBP(C)C and chloroform (ClC(Cl)Cl), P···Cl**

3.54: -0.156
3.74: -0.214
3.94: -0.230
4.14: -0.221
4.34: -0.201
4.64: -0.163
4.94: -0.127
5.44: -0.080
5.94: -0.050
6.94: -0.021
7.94: -0.010
9.94: -0.003